## Computed heats of reaction (isolated molecules, 298.15 K, ±0.03 to 0.05 eV)

reaction: ΔH (eV); Gibbs energy of reaction (eV)
N#CC1=CCCC1CO + chlorine (ClCl) → N#CC1=CC(Cl)CC1CO + hydrogen chloride (Cl): -1.281; -1.267
N#CC1=CCCC1CO + hydrogen bromide (Br) → N#CC1(Br)CCCC1CO: -0.398; 0.084
N#CC1=CCCC1CO + water (O) → N#CC1C(O)CCC1CO: -0.348; 0.175
N#CC1=CCCC1CO + bromine (BrBr) → N#CC1(Br)C(Br)CCC1CO: -0.819; -0.324
CN(C)c1ccc2cc(C=O)oc2c1 + methylamine (CN) → CN=Cc1cc2ccc(N(C)C)cc2o1 + water (O): -0.235; -0.179
CN(C)c1ccc2cc(C=O)oc2c1 + chlorine (ClCl) → CN(C)c1ccc2cc(C=O)oc2c1Cl + hydrogen chloride (Cl): -1.077; -1.029
CN(C)c1ccc2cc(C=O)oc2c1 + water (O) → CN(C)c1ccc2cc(C(O)O)oc2c1: -0.134; 0.354
CN(C)c1ccc2cc(C=O)oc2c1 + chlorine (ClCl) → CN(C)c1ccc2c(Cl)c(C=O)oc2c1 + hydrogen chloride (Cl): -1.141; -1.124
CC(=O)Nc1cnnnc1N=CC12CCNCSC1CCSC2 + chlorine (ClCl) → CC(=O)Nc1cnnnc1N=CC12CSCCC1SCNC(Cl)C2 + hydrogen chloride (Cl): -1.386; -1.367
CC(=O)Nc1cnnnc1N=CC12CCNCSC1CCSC2 + water (O) → acetic acid (CC(=O)O) + Nc1cnnnc1N=CC12CCNCSC1CCSC2: 0.011; -0.064
CC(=O)Nc1cnnnc1N=CC12CCNCSC1CCSC2 + hydrogen ([H][H]) → CC(=O)Nc1cnnnc1NCC12CCNCSC1CCSC2: -1.055; -0.650
CC(=O)Nc1cnnnc1N=CC12CCNCSC1CCSC2 + hydrogen peroxide (OO) → CC(=O)Nc1cnnnc1N=CC12CCNCS(=O)C1CCSC2 + water (O): -2.219; -2.154
O=C(O)C(=O)Cc1ccncc1 + methylamine (CN) → CN=C(Cc1ccncc1)C(=O)O + water (O): -0.296; -0.232
O=C(O)C(=O)Cc1ccncc1 → O=CCc1ccncc1 + carbon dioxide (O=C=O): -0.276; -0.773
O=C(O)C(=O)Cc1ccncc1 + hydrogen cyanide (C#N) → N#CC(O)(Cc1ccncc1)C(=O)O: -0.540; -0.044
O=C(O)C(=O)Cc1ccncc1 + chlorine (ClCl) → O=C(O)C(=O)Cc1ccnc(Cl)c1 + hydrogen chloride (Cl): -1.320; -1.289
ON=Cc1c(Cc2ccc3cnoc3c2)cccc1B(O)O + nitric acid (O[N+](=O)[O-]) → O=[N+]([O-])c1cc2cnoc2cc1Cc1cccc(B(O)O)c1C=NO + water (O): -1.023; -0.961
ON=Cc1c(Cc2ccc3cnoc3c2)cccc1B(O)O + chlorine (ClCl) → ON=Cc1c(Cc2ccc3c(Cl)noc3c2)cccc1B(O)O + hydrogen chloride (Cl): -1.068; -1.074
ON=Cc1c(Cc2ccc3cnoc3c2)cccc1B(O)O + methane (C) → C=NO + Cc1c(Cc2ccc3cnoc3c2)cccc1B(O)O: 0.550; 0.422
ON=Cc1c(Cc2ccc3cnoc3c2)cccc1B(O)O + chlorine (ClCl) → ON=Cc1c(B(O)O)cccc1C(Cl)c1ccc2cnoc2c1 + hydrogen chloride (Cl): -0.944; -0.933
N#Cc1c[nH]c2cc([N+](=O)[O-])ccc12 + water (O) → NC(=O)c1c[nH]c2cc([N+](=O)[O-])ccc12: -0.778; -0.280
N#Cc1c[nH]c2cc([N+](=O)[O-])ccc12 + chlorine (ClCl) → N#Cc1c[nH]c2cc([N+](=O)[O-])cc(Cl)c12 + hydrogen chloride (Cl): -1.154; -1.128
N#Cc1c[nH]c2cc([N+](=O)[O-])ccc12 + methane (C) → hydrogen cyanide (C#N) + Cc1c[nH]c2cc([N+](=O)[O-])ccc12: 0.382; 0.348
N#Cc1c[nH]c2cc([N+](=O)[O-])ccc12 + chlorine (ClCl) → N#Cc1c[nH]c2c(Cl)c([N+](=O)[O-])ccc12 + hydrogen chloride (Cl): -0.986; -0.964